Computed heats of reaction (isolated molecules, 298.15 K, ±0.8 kcal/mol)

reaction: reaction enthalpy (kcal/mol)
- C=NC=O + CCc1ccc(F)cc1 -> C=NC(=O)Cc1ccc(F)cc1 + C: -11.6
- C=NC(=O)Cc1ccc(F)cc1Cl + Cl -> C=NC(=O)Cc1ccc(F)cc1 + ClCl: 29.2
- C=NC(=O)C(Cl)c1ccc(F)cc1 + Cl -> C=NC(=O)Cc1ccc(F)cc1 + ClCl: 25.7
- C=NC(=O)Cc1ccc(F)c([N+](=O)[O-])c1 + O -> C=NC(=O)Cc1ccc(F)cc1 + O[N+](=O)[O-]: 22.4
- C=NC(=O)Cc1ccc(F)c(Cl)c1 + Cl -> C=NC(=O)Cc1ccc(F)cc1 + ClCl: 26.4
- CNC(=O)Cc1ccc(F)cc1 -> C=NC(=O)Cc1ccc(F)cc1 + [H][H]: 37.6
- C=NC(C)=O + Cc1ccc(F)cc1 -> C=NC(=O)Cc1ccc(F)cc1 + C: -2.1
- C=NC(=O)Cc1ccc(F)cc1[N+](=O)[O-] + O -> C=NC(=O)Cc1ccc(F)cc1 + O[N+](=O)[O-]: 28.6
- C=NC(=O)Cc1ccc(N)cc1Cl + Cl -> C=NC(=O)Cc1ccc(N)cc1 + ClCl: 29.9
- C=NC(=O)C(Cl)c1ccc(N)cc1 + Cl -> C=NC(=O)Cc1ccc(N)cc1 + ClCl: 26.0
- CNC(=O)Cc1ccc(N)cc1 -> C=NC(=O)Cc1ccc(N)cc1 + [H][H]: 37.7
- C=NC(=O)Cc1ccc(N)cc1[N+](=O)[O-] + O -> C=NC(=O)Cc1ccc(N)cc1 + O[N+](=O)[O-]: 29.9
- C=NC(C)=O + Cc1ccc(N)cc1 -> C=NC(=O)Cc1ccc(N)cc1 + C: -3.1
- C=NC(=O)Cc1ccc(N)c([N+](=O)[O-])c1 + O -> C=NC(=O)Cc1ccc(N)cc1 + O[N+](=O)[O-]: 31.2
- C=NC=O + CCc1ccc(N)cc1 -> C=NC(=O)Cc1ccc(N)cc1 + C: -12.5
- C=NC(=O)Cc1ccc(N)c(Cl)c1 + Cl -> C=NC(=O)Cc1ccc(N)cc1 + ClCl: 30.4
- C=NC(=O)C(Cl)c1ccc(OC)cc1 + Cl -> C=NC(=O)Cc1ccc(OC)cc1 + ClCl: 25.8
- C=NC(=O)Cc1ccc(OC)cc1Cl + Cl -> C=NC(=O)Cc1ccc(OC)cc1 + ClCl: 29.9
- C=NC(=O)Cc1ccc(OC)c([N+](=O)[O-])c1 + O -> C=NC(=O)Cc1ccc(OC)cc1 + O[N+](=O)[O-]: 24.4
- C=NC(C)=O + COc1ccc(C)cc1 -> C=NC(=O)Cc1ccc(OC)cc1 + C: -2.8
- C=NC(=O)Cc1ccc(OCCl)cc1 + Cl -> C=NC(=O)Cc1ccc(OC)cc1 + ClCl: 30.1
- C=NC=O + CCc1ccc(OC)cc1 -> C=NC(=O)Cc1ccc(OC)cc1 + C: -12.2
- C=NC(=O)Cc1ccc(OC)c(Cl)c1 + Cl -> C=NC(=O)Cc1ccc(OC)cc1 + ClCl: 27.5
- CNC(=O)Cc1ccc(OC)cc1 -> C=NC(=O)Cc1ccc(OC)cc1 + [H][H]: 37.7
- C=NC(=O)Cc1ccccc1Cl + Cl -> C=NC(=O)Cc1ccccc1 + ClCl: 29.8
- C=NC(C)=O + Cc1ccccc1 -> C=NC(=O)Cc1ccccc1 + C: -2.3
- C=NC(=O)Cc1ccccc1[N+](=O)[O-] + O -> C=NC(=O)Cc1ccccc1 + O[N+](=O)[O-]: 29.8
- C=NC(=O)C(Cl)c1ccccc1 + Cl -> C=NC(=O)Cc1ccccc1 + ClCl: 25.5
- C=NC=O + CCc1ccccc1 -> C=NC(=O)Cc1ccccc1 + C: -11.8
- CNC(=O)Cc1ccccc1 -> C=NC(=O)Cc1ccccc1 + [H][H]: 37.7
- C=NC(=O)Cc1cccc(Cl)c1 + Cl -> C=NC(=O)Cc1ccccc1 + ClCl: 29.3
- C=NC(=O)Cc1cccc([N+](=O)[O-])c1 + O -> C=NC(=O)Cc1ccccc1 + O[N+](=O)[O-]: 29.1